## Conformers, computed (gas phase, atoms numbered as in the SMILES, hydrogens last, from a machine-learned potential, ±0.4 kJ/mol)

### C[S@](=O)[C@@H]1C(=O)NC(=O)[C@@H]1S(C)(=O)=O

conformer: shape | energy above the lowest (kJ/mol)
- 1: C1-S2-C4-C5 -77°; C8-C10-S11-C12 150° | 0.0
- 2: C1-S2-C4-C5 35°; C8-C10-S11-C12 63° | 1.7
- 3: C1-S2-C4-C5 -59°; C8-C10-S11-C12 63° | 2.3
- 4: C1-S2-C4-C5 -151°; C8-C10-S11-C12 -35° | 3.5

### COC/C=C\c1cccc(P(C)C)c1

- 1: C1-O2-C3-C4 -179°; O2-C3-C4-C5 -97°; C4-C5-C6-C7 -142°; C9-C10-P11-C12 -161° | 0.0
- 2: C1-O2-C3-C4 -172°; O2-C3-C4-C5 -97°; C4-C5-C6-C7 -143°; C9-C10-P11-C12 175° | 0.6
- 3: C1-O2-C3-C4 177°; O2-C3-C4-C5 -94°; C4-C5-C6-C7 -146°; C9-C10-P11-C12 -49° | 1.6
- 4: C1-O2-C3-C4 -72°; O2-C3-C4-C5 139°; C4-C5-C6-C7 -143°; C9-C10-P11-C12 -124° | 2.3
- 5: C1-O2-C3-C4 72°; O2-C3-C4-C5 -140°; C4-C5-C6-C7 143°; C9-C10-P11-C12 -117° | 3.0